# Bond dissociation enthalpies (computed, gas phase, 298.15 K, some bonds left out, machine-learned potential, ±2 kJ/mol)

## CCc1cnc(OC(C)=O)cn1

{"bond": "C-O", "radicals_formed": "CCc1cnc([O])cn1 + acetyl radical (C[C]=O)", "bond_dissociation_enthalpy_kj_per_mol": 327}
{"bond": "C-C", "radicals_formed": "methyl radical ([CH3]) + [CH2]c1cnc(OC(C)=O)cn1", "bond_dissociation_enthalpy_kj_per_mol": 330}
{"bond": "C-H", "radicals_formed": "C[CH]c1cnc(OC(C)=O)cn1 + hydrogen atom ([H])", "bond_dissociation_enthalpy_kj_per_mol": 366}
{"bond": "C-C", "radicals_formed": "CCc1cnc(O[C]=O)cn1 + methyl radical ([CH3])", "bond_dissociation_enthalpy_kj_per_mol": 389}
{"bond": "C-O", "radicals_formed": "CCc1cn[c]cn1 + CC([O])=O", "bond_dissociation_enthalpy_kj_per_mol": 409}
{"bond": "C-H", "radicals_formed": "[CH2]C(=O)Oc1cnc(CC)cn1 + hydrogen atom ([H])", "bond_dissociation_enthalpy_kj_per_mol": 413}
{"bond": "C-C", "radicals_formed": "ethyl radical ([CH2]C) + CC(=O)Oc1cn[c]cn1", "bond_dissociation_enthalpy_kj_per_mol": 422}
{"bond": "C-H", "radicals_formed": "[CH2]Cc1cnc(OC(C)=O)cn1 + hydrogen atom ([H])", "bond_dissociation_enthalpy_kj_per_mol": 427}
{"bond": "C-H", "radicals_formed": "CCc1cnc(OC(C)=O)[c]n1 + hydrogen atom ([H])", "bond_dissociation_enthalpy_kj_per_mol": 450}
{"bond": "C-H", "radicals_formed": "CCc1[c]nc(OC(C)=O)cn1 + hydrogen atom ([H])", "bond_dissociation_enthalpy_kj_per_mol": 452}

## CCc1cnc(S)cn1

{"bond": "C-C", "radicals_formed": "methyl radical ([CH3]) + [CH2]c1cnc(S)cn1", "bond_dissociation_enthalpy_kj_per_mol": 326}
{"bond": "C-S", "radicals_formed": "CCc1cn[c]cn1 + sulfanyl radical ([SH])", "bond_dissociation_enthalpy_kj_per_mol": 354}
{"bond": "S-H", "radicals_formed": "CCc1cnc([S])cn1 + hydrogen atom ([H])", "bond_dissociation_enthalpy_kj_per_mol": 355}
{"bond": "C-H", "radicals_formed": "C[CH]c1cnc(S)cn1 + hydrogen atom ([H])", "bond_dissociation_enthalpy_kj_per_mol": 362}
{"bond": "C-C", "radicals_formed": "ethyl radical ([CH2]C) + Sc1cn[c]cn1", "bond_dissociation_enthalpy_kj_per_mol": 421}
{"bond": "C-H", "radicals_formed": "[CH2]Cc1cnc(S)cn1 + hydrogen atom ([H])", "bond_dissociation_enthalpy_kj_per_mol": 427}
{"bond": "C-H", "radicals_formed": "CCc1cnc(S)[c]n1 + hydrogen atom ([H])", "bond_dissociation_enthalpy_kj_per_mol": 447}
{"bond": "C-H", "radicals_formed": "CCc1[c]nc(S)cn1 + hydrogen atom ([H])", "bond_dissociation_enthalpy_kj_per_mol": 450}

## CN(C)c1cnc(-c2ccccc2)cn1

{"bond": "C-N", "radicals_formed": "methyl radical ([CH3]) + C[N]c1cnc(-c2ccccc2)cn1", "bond_dissociation_enthalpy_kj_per_mol": 301}
{"bond": "C-H", "radicals_formed": "[CH2]N(C)c1cnc(-c2ccccc2)cn1 + hydrogen atom ([H])", "bond_dissociation_enthalpy_kj_per_mol": 379}
{"bond": "C-N", "radicals_formed": "C[N]C + [c]1cnc(-c2ccccc2)cn1", "bond_dissociation_enthalpy_kj_per_mol": 405}
{"bond": "C-H", "radicals_formed": "CN(C)c1[c]nc(-c2ccccc2)cn1 + hydrogen atom ([H])", "bond_dissociation_enthalpy_kj_per_mol": 433}
{"bond": "C-H", "radicals_formed": "CN(C)c1cnc(-c2ccccc2)[c]n1 + hydrogen atom ([H])", "bond_dissociation_enthalpy_kj_per_mol": 439}
{"bond": "C-H", "radicals_formed": "CN(C)c1cnc(-c2[c]cccc2)cn1 + hydrogen atom ([H])", "bond_dissociation_enthalpy_kj_per_mol": 466}
{"bond": "C-H", "radicals_formed": "CN(C)c1cnc(-c2c[c]ccc2)cn1 + hydrogen atom ([H])", "bond_dissociation_enthalpy_kj_per_mol": 470}
{"bond": "C-H", "radicals_formed": "CN(C)c1cnc(-c2cc[c]cc2)cn1 + hydrogen atom ([H])", "bond_dissociation_enthalpy_kj_per_mol": 472}
{"bond": "C-C", "radicals_formed": "CN(C)c1cn[c]cn1 + phenyl radical ([c]1ccccc1)", "bond_dissociation_enthalpy_kj_per_mol": 485}

## CN(C)c1cnc(C(C)(C)C)cn1

{"bond": "C-N", "radicals_formed": "methyl radical ([CH3]) + C[N]c1cnc(C(C)(C)C)cn1", "bond_dissociation_enthalpy_kj_per_mol": 305}
{"bond": "C-C", "radicals_formed": "C[C](C)c1cnc(N(C)C)cn1 + methyl radical ([CH3])", "bond_dissociation_enthalpy_kj_per_mol": 316}
{"bond": "C-H", "radicals_formed": "[CH2]N(C)c1cnc(C(C)(C)C)cn1 + hydrogen atom ([H])", "bond_dissociation_enthalpy_kj_per_mol": 380}
{"bond": "C-N", "radicals_formed": "C[N]C + CC(C)(C)c1cn[c]cn1", "bond_dissociation_enthalpy_kj_per_mol": 401}
{"bond": "C-C", "radicals_formed": "CN(C)c1cn[c]cn1 + tert-butyl radical (C[C](C)C)", "bond_dissociation_enthalpy_kj_per_mol": 408}
{"bond": "C-H", "radicals_formed": "CN(C)c1[c]nc(C(C)(C)C)cn1 + hydrogen atom ([H])", "bond_dissociation_enthalpy_kj_per_mol": 431}
{"bond": "C-H", "radicals_formed": "CN(C)c1cnc(C(C)(C)C)[c]n1 + hydrogen atom ([H])", "bond_dissociation_enthalpy_kj_per_mol": 442}